## Deprotonation enthalpies, computed (gas phase, 298.15 K, ±0.03 eV)

### O=Cc1cccc(C(=O)C[N+](=O)[O-])c1

ion formed,atom,deprotonation enthalpy (eV)
O=Cc1cccc(C(=O)[CH-][N+](=O)[O-])c1,C,14.135

### C#CCNC(=O)c1cccc(C#N)c1

ion formed,atom,deprotonation enthalpy (eV)
C#CC[N-]C(=O)c1cccc(C#N)c1,N,14.668
[C-]#CCNC(=O)c1cccc(C#N)c1,C,15.791

### C#CCNC(=O)c1cccc(C(=O)O)c1

ion formed,atom,deprotonation enthalpy (eV)
C#CCNC(=O)c1cccc(C(=O)[O-])c1,O,14.469
C#CC[N-]C(=O)c1cccc(C(=O)O)c1,N,14.873
[C-]#CCNC(=O)c1cccc(C(=O)O)c1,C,15.911

### C#CCNC(=O)c1cccc(C(C)(C)C)c1

ion formed,atom,deprotonation enthalpy (eV)
C#CC[N-]C(=O)c1cccc(C(C)(C)C)c1,N,15.066
[C-]#CCNC(=O)c1cccc(C(C)(C)C)c1,C,16.001

### C#CCNC(=O)c1cccc(C(C)=O)c1

ion formed,atom,deprotonation enthalpy (eV)
C#CC[N-]C(=O)c1cccc(C(C)=O)c1,N,14.817
C#CCNC(=O)c1cccc(C([CH2-])=O)c1,C,15.427
[C-]#CCNC(=O)c1cccc(C(C)=O)c1,C,15.763

### C#CCNC(=O)c1cccc(C)c1

ion formed,atom,deprotonation enthalpy (eV)
C#CC[N-]C(=O)c1cccc(C)c1,N,15.095
[C-]#CCNC(=O)c1cccc(C)c1,C,16.007

### C#CCNC(=O)c1cccc(C=O)c1

ion formed,atom,deprotonation enthalpy (eV)
C#CC[N-]C(=O)c1cccc(C=O)c1,N,14.779
[C-]#CCNC(=O)c1cccc(C=O)c1,C,15.849

### C#CCNC(=O)c1cccc(CC)c1

ion formed,atom,deprotonation enthalpy (eV)
C#CC[N-]C(=O)c1cccc(CC)c1,N,15.084
[C-]#CCNC(=O)c1cccc(CC)c1,C,16.007